**Electron affinities of radicals (computed, gas phase, 298.15 K, ±0.6 kcal/mol)**

radical,anion,electron affinity (kcal/mol)
[CH2]C(=O)OC1CCCC([N+](=O)[O-])O1,[CH2-]C(=O)OC1CCCC([N+](=O)[O-])O1,53.7